**Bonds broken and formed (computed, gas phase, 298.15 K, bond dissociation enthalpies in kJ/mol, ±2 kJ/mol)**

C[Si](C)(C)c1ncns1 + Br → C[Si](C)(C)c1nc(Br)ns1 + [H][H]
Broken: C-H in C[Si](C)(C)c1ncns1 474.2, Br-H in Br 364.7
Formed: C-Br in C[Si](C)(C)c1nc(Br)ns1 336.7, H-H in [H][H] 435.4
ΔH = 838.9 - 772.1 = 66.8 kJ/mol